# Computed reaction enthalpies from bond strengths (gas phase, 298.15 K, bond dissociation enthalpies in kJ/mol, ±2 kJ/mol)

CCN=CCC1CC1 + CCl (chloromethane) → CCC1CC1 (ethylcyclopropane) + CCN=CCl
Broken: C-C in CCN=CCC1CC1 363.5, C-Cl in CCl (chloromethane) 349.7
Formed: C-C in CCC1CC1 (ethylcyclopropane) 362.8, C-Cl in CCN=CCl 362.3
ΔH = 713.2 - 725.1 = -11.9 kJ/mol

C#CCCCCC + N (ammonia) → CCCCN + C#CC (propyne)
Broken: C-C in C#CCCCCC 328.3, N-H in N (ammonia) 448.6
Formed: C-N in CCCCN 356.6, C-H in C#CC (propyne) 382.9
ΔH = 776.9 - 739.5 = 37.4 kJ/mol

CSCC(=O)OCCN + F (hydrogen fluoride) → CSCC(=O)OCCF + N (ammonia)
Broken: C-N in CSCC(=O)OCCN 366.4, F-H in F (hydrogen fluoride) 570.3
Formed: C-F in CSCC(=O)OCCF 471.3, N-H in N (ammonia) 448.6
ΔH = 936.7 - 919.9 = 16.8 kJ/mol